**Conformers, computed (isolated molecules, atoms numbered as in the SMILES, hydrogens last, ±0.004 eV)**

C1CC[C@H]2N[C@H]2[C@@H]2CCC[C@@H]2C1

conformer: shape, relative energy (eV)
1: differs in other angles, 0.000
2: differs in other angles, 0.102
3: differs in other angles, 0.151
4: differs in other angles, 0.202
5: differs in other angles, 0.320

C/C(=C/Oc1ccccc1)c1ccc(Cl)cc1

1: C2-C3-O4-C5 -149°; C3-O4-C5-C6 26°; C1-C2-C11-C12 -151°, 0.000
2: C2-C3-O4-C5 146°; C3-O4-C5-C6 154°; C1-C2-C11-C12 -154°, 0.002
3: C2-C3-O4-C5 150°; C3-O4-C5-C6 -27°; C1-C2-C11-C12 -151°, 0.003
4: C2-C3-O4-C5 61°; C3-O4-C5-C6 -165°; C1-C2-C11-C12 -142°, 0.066

C/C(=C\Oc1ccccc1)c1ccc(Cl)cc1

1: C2-C3-O4-C5 149°; C3-O4-C5-C6 155°; C1-C2-C11-C12 147°, 0.000
2: C2-C3-O4-C5 154°; C3-O4-C5-C6 -28°; C1-C2-C11-C12 -150°, 0.009

C[S@](=O)[C@H]1C[N@@]1Br

1: C1-S2-C4-C5 -153°, 0.000
2: C1-S2-C4-C5 -11°, 0.273